## Computed proton affinities (isolated molecules, 298.15 K, ±0.02 eV)

### COC(=O)CC=CCCO

ion formed,atom,proton affinity (eV)
COC(=[OH+])CC=CCCO,O,9.215
C[OH+]C(=O)CC=CCCO,O,8.700

### CC(C)c1cc(CN)[nH]n1

ion formed,atom,proton affinity (eV)
CC(C)c1cc(CN)[nH][nH+]1,N,9.937
CC(C)c1cc(C[NH3+])[nH]n1,N,9.251

### CC(N=O)Oc1ccccc1

ion formed,atom,proton affinity (eV)
CC(N=O)[OH+]c1ccccc1,O,8.193

### O=C1CC(S)CN1C(F)(F)F

ion formed,atom,proton affinity (eV)
[OH+]=C1CC(S)CN1C(F)(F)F,O,8.669
O=C1CC([SH2+])CN1C(F)(F)F,S,7.614

### N#CC1CCC(N)C1

ion formed,atom,proton affinity (eV)
N#CC1CCC([NH3+])C1,N,9.535
[NH+]#CC1CCC(N)C1,N,8.733